Calculated effects of one substituent (isolated molecules, 298.15 K, ±3 kJ/mol)

**Bond dissociation enthalpy**

substituent: molecule, product, bond dissociation enthalpy (kJ/mol)
methoxy: COc1cccc(NC(=O)CC(F)(F)F)c1, COc1cccc([NH])c1 + O=[C]CC(F)(F)F, 354
ethyl: CCc1cccc(NC(=O)CC(F)(F)F)c1, CCc1cccc([NH])c1 + O=[C]CC(F)(F)F, 355
tert-butyl: CC(C)(C)c1cccc(NC(=O)CC(F)(F)F)c1, CC(C)(C)c1cccc([NH])c1 + O=[C]CC(F)(F)F, 355
bromo: O=C(CC(F)(F)F)Nc1cccc(Br)c1, O=[C]CC(F)(F)F + [NH]c1cccc(Br)c1, 355
amino: Nc1cccc(NC(=O)CC(F)(F)F)c1, [NH]c1cccc(N)c1 + O=[C]CC(F)(F)F, 356
acetyl: CC(=O)c1cccc(NC(=O)CC(F)(F)F)c1, CC(=O)c1cccc([NH])c1 + O=[C]CC(F)(F)F, 357
cyano: N#Cc1cccc(NC(=O)CC(F)(F)F)c1, N#Cc1cccc([NH])c1 + O=[C]CC(F)(F)F, 357
carbamoyl: NC(=O)c1cccc(NC(=O)CC(F)(F)F)c1, [NH]c1cccc(C(N)=O)c1 + O=[C]CC(F)(F)F, 357

**Deprotonation enthalpy**

substituent: molecule, product, deprotonation enthalpy (kJ/mol)
carbamoyl: CC(C)(C)c1cccc(S(=O)(=O)NCC(N)=O)c1, CC(C)(C)c1cccc(S(=O)(=O)[N-]CC(N)=O)c1, 1394
acetyl: CC(=O)CNS(=O)(=O)c1cccc(C(C)(C)C)c1, CC(=O)C[N-]S(=O)(=O)c1cccc(C(C)(C)C)c1, 1415
methoxy: COCNS(=O)(=O)c1cccc(C(C)(C)C)c1, COC[N-]S(=O)(=O)c1cccc(C(C)(C)C)c1, 1422
ethynyl: C#CCNS(=O)(=O)c1cccc(C(C)(C)C)c1, C#CC[N-]S(=O)(=O)c1cccc(C(C)(C)C)c1, 1423
amino: CC(C)(C)c1cccc(S(=O)(=O)NCN)c1, CC(C)(C)c1cccc(S(=O)(=O)[N-]CN)c1, 1427
vinyl: C=CCNS(=O)(=O)c1cccc(C(C)(C)C)c1, C=CC[N-]S(=O)(=O)c1cccc(C(C)(C)C)c1, 1430
ethyl: CCCNS(=O)(=O)c1cccc(C(C)(C)C)c1, CCC[N-]S(=O)(=O)c1cccc(C(C)(C)C)c1, 1436
methyl: CCNS(=O)(=O)c1cccc(C(C)(C)C)c1, CC[N-]S(=O)(=O)c1cccc(C(C)(C)C)c1, 1439

**Proton affinity**

substituent: molecule, product, proton affinity (kJ/mol)
bromo: O=C(CCO)NCBr, OCCC(=[OH+])NCBr, 893
methoxy: COCNC(=O)CCO, COCNC(=[OH+])CCO, 915
ethynyl: C#CCNC(=O)CCO, C#CCNC(=[OH+])CCO, 915
methoxycarbonyl: COC(=O)CNC(=O)CCO, COC(=O)CNC(=[OH+])CCO, 915
acetoxy: CC(=O)OCNC(=O)CCO, CC(=O)OCNC(=[OH+])CCO, 924
carbamoyl: NC(=O)CNC(=O)CCO, NC(=O)CNC(=[OH+])CCO, 931
isopropyl: CC(C)CNC(=O)CCO, CC(C)CNC(=[OH+])CCO, 932
benzyl: O=C(CCO)NCCc1ccccc1, OCCC(=[OH+])NCCc1ccccc1, 939